## Calculated proton affinities of FC(F)C1COO1 (isolated molecules, 298.15 K, ±0.4 kcal/mol)

| ion formed | atom | proton affinity (kcal/mol) |
| --- | --- | --- |
| FC(F)C1C[OH+]O1 | O | 172.5 |
| FC(F)C1CO[OH+]1 | O | 170.1 |